Electron affinities of radicals (calculated, isolated molecules, 298.15 K, machine-learned potential, ±0.6 kcal/mol)

radical,anion,electron affinity (kcal/mol)
[NH]CN=CF,[NH-]CN=CF,33.4
COCC([NH])(C#N)c1ccc(N)cc1,COCC([NH-])(C#N)c1ccc(N)cc1,43.7
COCC(N)(C#N)c1ccc([NH])cc1,COCC(N)(C#N)c1ccc([NH-])cc1,46.5